## Geometry of Cc1ccc([C@@H](O)/C=C\CO)cc1, C11H14O2 (computed, gas phase, Å, at the energy minimum)

27
Cc1ccc([C@@H](O)/C=C\CO)cc1 C11H14O2
C -0.2622 3.6952 -1.6691
C 0.0225 2.2746 -1.2710
C 1.3075 1.8793 -0.8944
C 1.5823 0.5645 -0.5440
C 0.5736 -0.4022 -0.5519
C 0.9194 -1.8377 -0.1714
O 1.9503 -1.8862 0.7993
C -0.2863 -2.6739 0.2087
C -1.0444 -2.5882 1.3055
C -0.9670 -1.6375 2.4622
O 0.0441 -0.6464 2.3925
C -0.7106 -0.0120 -0.9280
C -0.9792 1.3087 -1.2825
H 0.3343 4.3929 -1.0839
H -1.3130 3.9393 -1.5258
H -0.0233 3.8586 -2.7208
H 2.1026 2.6139 -0.8699
H 2.5793 0.2762 -0.2423
H 1.3612 -2.3059 -1.0525
H 1.5803 -1.4794 1.5951
H -0.5468 -3.4545 -0.4958
H -1.8505 -3.3080 1.4082
H -0.7661 -2.2023 3.3732
H -1.9471 -1.1683 2.5947
H -0.1629 -0.0518 1.6638
H -1.5118 -0.7380 -0.9356
H -1.9863 1.5890 -1.5639

Rotational constants (GHz): 1.505, 0.496, 0.465